Conformers, computed (isolated molecules, atoms numbered as in the SMILES, hydrogens last, ±0.1 kcal/mol)

CCCN(C=O)Cc1ccccc1:

conformer: shape | ΔE (kcal/mol)
- 1: C1-C2-C3-N4 -62°; C2-C3-N4-C5 103°; C3-N4-C5-O6 -177°; C3-N4-C7-C8 82°; N4-C7-C8-C9 58° | 0.00
- 2: C1-C2-C3-N4 57°; C2-C3-N4-C5 -116°; C3-N4-C5-O6 -176°; C3-N4-C7-C8 70°; N4-C7-C8-C9 67° | 0.09
- 3: C1-C2-C3-N4 178°; C2-C3-N4-C5 106°; C3-N4-C5-O6 176°; C3-N4-C7-C8 -77°; N4-C7-C8-C9 111° | 0.54
- 4: C1-C2-C3-N4 -179°; C2-C3-N4-C5 -92°; C3-N4-C5-O6 -1°; C3-N4-C7-C8 65°; N4-C7-C8-C9 -128° | 0.64
- 5: C1-C2-C3-N4 -177°; C2-C3-N4-C5 83°; C3-N4-C5-O6 0°; C3-N4-C7-C8 66°; N4-C7-C8-C9 66° | 0.79

CC(=O)N/C=N/OC(=O)COC(C)=O:

- 1: C1-C2-N4-C5 -179°; C2-N4-C5-N6 -179°; C5-N6-O7-C8 180°; N6-O7-C8-O9 0°; O7-C8-C10-O11 176° | 0.00
- 2: C1-C2-N4-C5 -179°; C2-N4-C5-N6 -180°; C5-N6-O7-C8 -174°; N6-O7-C8-O9 2°; O7-C8-C10-O11 -174° | 0.09
- 3: C1-C2-N4-C5 -180°; C2-N4-C5-N6 -180°; C5-N6-O7-C8 167°; N6-O7-C8-O9 0°; O7-C8-C10-O11 8° | 0.84
- 4: C1-C2-N4-C5 -179°; C2-N4-C5-N6 -179°; C5-N6-O7-C8 180°; N6-O7-C8-O9 1°; O7-C8-C10-O11 22° | 2.49
- 5: C1-C2-N4-C5 1°; C2-N4-C5-N6 3°; C5-N6-O7-C8 174°; N6-O7-C8-O9 -2°; O7-C8-C10-O11 172° | 3.02

CC(=O)N/C=N\OC(=O)COC(C)=O:

- 1: C1-C2-N4-C5 176°; C2-N4-C5-N6 180°; C5-N6-O7-C8 93°; N6-O7-C8-O9 -3°; O7-C8-C10-O11 11°; hydrogen bond N4-H···O14 1.99 Å | 0.00
- 2: C1-C2-N4-C5 180°; C2-N4-C5-N6 -180°; C5-N6-O7-C8 177°; N6-O7-C8-O9 177°; O7-C8-C10-O11 -180° | 1.08
- 3: C1-C2-N4-C5 0°; C2-N4-C5-N6 179°; C5-N6-O7-C8 179°; N6-O7-C8-O9 178°; O7-C8-C10-O11 179° | 3.72
- 4: C1-C2-N4-C5 -179°; C2-N4-C5-N6 -179°; C5-N6-O7-C8 170°; N6-O7-C8-O9 -5°; O7-C8-C10-O11 -18° | 4.36

c1c[nH]c(-c2ccco2)c1:

conformer: shape; ΔE (kcal/mol)
- 1: N3-C4-C5-C6 179°; 0.00
- 2: N3-C4-C5-C6 1°; 1.21

CN(C)c1c(O)ccc(O[C@@H](F)C=O)c1S:

conformer: shape | ΔE (kcal/mol)
- 1: C1-N2-C4-C5 118°; C4-C5-O6-H23 -1°; C8-C9-O10-C11 -88°; C9-O10-C11-F12 87°; O10-C11-C13-O14 40° | 0.00
- 2: C1-N2-C4-C5 118°; C4-C5-O6-H23 -1°; C8-C9-O10-C11 -91°; C9-O10-C11-F12 78°; O10-C11-C13-O14 104° | 0.44
- 3: C1-N2-C4-C5 -113°; C4-C5-O6-H23 0°; C8-C9-O10-C11 -34°; C9-O10-C11-F12 86°; O10-C11-C13-O14 126° | 0.69
- 4: C1-N2-C4-C5 -110°; C4-C5-O6-H23 -1°; C8-C9-O10-C11 72°; C9-O10-C11-F12 87°; O10-C11-C13-O14 120° | 1.05

CN(c1ccccc1)[C@@H]1CCCCNO1:

- 1: C1-N2-C3-C4 12°; C1-N2-C9-C10 57° | 0.00
- 2: C1-N2-C3-C4 -50°; C1-N2-C9-C10 56° | 0.29
- 3: C1-N2-C3-C4 -115°; C1-N2-C9-C10 -165° | 0.91
- 4: C1-N2-C3-C4 109°; C1-N2-C9-C10 -174° | 1.23